Bond strengths (calculated, isolated molecules, 298.15 K, some bonds left out, from a machine-learned potential, ±0.03 eV)

NCc1ccc2nc(C(=O)O)[nH]c2c1:

bond,radicals formed,bond dissociation enthalpy (eV)
C-N,[NH2] + [CH2]c1ccc2nc(C(=O)O)[nH]c2c1,3.270
C-H,N[CH]c1ccc2nc(C(=O)O)[nH]c2c1 + [H],3.443
C-C,[CH2]N + O=C(O)c1nc2cc[c]cc2[nH]1,4.175
N-H,[NH]Cc1ccc2nc(C(=O)O)[nH]c2c1 + [H],4.329
N-H,NCc1ccc2c(c1)[N]C(C(=O)O)=N2 + [H],4.566
C-C,NCc1ccc2n[c][nH]c2c1 + O=[C]O,4.840
C-O,NCc1ccc2nc([C]=O)[nH]c2c1 + [OH],4.898
C-H,NCc1[c]cc2nc(C(=O)O)[nH]c2c1 + [H],4.904
O-H,NCc1ccc2nc(C([O])=O)[nH]c2c1 + [H],4.951
C-H,NCc1[c]c2[nH]c(C(=O)O)nc2cc1 + [H],4.965
C-H,NCc1c[c]c2nc(C(=O)O)[nH]c2c1 + [H],4.976

C#Cc1cccc(C=CCC(C)=O)c1:

bond,radicals formed,bond dissociation enthalpy (eV)
C-C,C#Cc1cccc(C=C[CH2])c1 + C[C]=O,2.785
C-H,C#Cc1cccc(C=C[CH]C(C)=O)c1 + [H],3.315
C-C,C#Cc1cccc(C=CC[C]=O)c1 + [CH3],3.664
C-C,[CH]=Cc1cccc(C#C)c1 + [CH2]C(C)=O,4.125
C-H,C#Cc1cccc(C=CCC([CH2])=O)c1 + [H],4.178
C-H,C#Cc1cccc([C]=CCC(C)=O)c1 + [H],4.530
C-H,C#Cc1cccc(C=[C]CC(C)=O)c1 + [H],4.706
C-H,C#Cc1cc[c]c(C=CCC(C)=O)c1 + [H],4.886
C-H,C#Cc1c[c]cc(C=CCC(C)=O)c1 + [H],4.892
C-H,C#Cc1[c]c(C=CCC(C)=O)ccc1 + [H],4.948
C-H,C#Cc1[c]ccc(C=CCC(C)=O)c1 + [H],4.956
C-C,C#Cc1c[c]ccc1 + [CH]=CCC(C)=O,5.068
C-H,[C]#Cc1cccc(C=CCC(C)=O)c1 + [H],5.661
C-C,[C]#C + CC(=O)CC=Cc1c[c]ccc1,6.060

O=C(OCBr)C(O)C1CC1:

bond,radicals formed,bond dissociation enthalpy (eV)
C-Br,[CH2]OC(=O)C(O)C1CC1 + [Br],2.924
C-H,O=C(OCBr)[C](O)C1CC1 + [H],3.427
C-C,O=C([CH]O)OCBr + [CH]1CC1,3.645
C-O,O=C([CH]C1CC1)OCBr + [OH],3.724
C-C,O=[C]OCBr + O[CH]C1CC1,3.881
C-O,O=[C]C(O)C1CC1 + [O]CBr,4.219
C-H,O=C(O[CH]Br)C(O)C1CC1 + [H],4.303
C-H,O=C(OCBr)C(O)[C]1CC1 + [H],4.664
C-H,O=C(OCBr)C(O)C1[CH]C1 + [H],4.742
O-H,[O]C(C(=O)OCBr)C1CC1 + [H],4.765

CC(=O)OCC(N)CC(=O)O:

bond,radicals formed,bond dissociation enthalpy (eV)
C-C,CC(=O)OC[CH]N + [CH2]C(=O)O,3.376
C-C,[CH2]OC(C)=O + N[CH]CC(=O)O,3.597
C-N,CC(=O)OC[CH]CC(=O)O + [NH2],3.834
C-H,CC(=O)OC[C](N)CC(=O)O + [H],3.878
C-O,CC([O])=O + [CH2]C(N)CC(=O)O,3.893
C-C,[CH2]C(N)COC(C)=O + O=[C]O,4.096
C-C,[CH3] + NC(CO[C]=O)CC(=O)O,4.100
C-H,CC(=O)OCC(N)[CH]C(=O)O + [H],4.210
C-H,CC(=O)O[CH]C(N)CC(=O)O + [H],4.300
C-H,[CH2]C(=O)OCC(N)CC(=O)O + [H],4.303
C-O,C[C]=O + NC(C[O])CC(=O)O,4.332
N-H,CC(=O)OCC([NH])CC(=O)O + [H],4.462
C-O,CC(=O)OCC(N)C[C]=O + [OH],4.785
O-H,CC(=O)OCC(N)CC([O])=O + [H],4.826

N#CCNC(=O)c1cccc(CN)c1:

bond,radicals formed,bond dissociation enthalpy (eV)
C-N,[CH2]c1cccc(C(=O)NCC#N)c1 + [NH2],3.217
C-H,N#CCNC(=O)c1cccc([CH]N)c1 + [H],3.493
C-N,[CH2]C#N + [NH]C(=O)c1cccc(CN)c1,3.646
C-H,N#C[CH]NC(=O)c1cccc(CN)c1 + [H],3.674
C-N,N#CC[NH] + NCc1cccc([C]=O)c1,4.180
C-C,N#CCNC(=O)c1c[c]ccc1 + [CH2]N,4.182
N-H,N#CCNC(=O)c1cccc(C[NH])c1 + [H],4.336
C-C,N#CCN[C]=O + NCc1c[c]ccc1,4.480
N-H,N#CC[N]C(=O)c1cccc(CN)c1 + [H],4.653
C-C,[C]#N + [CH2]NC(=O)c1cccc(CN)c1,4.759
C-H,N#CCNC(=O)c1[c]c(CN)ccc1 + [H],4.828
C-H,N#CCNC(=O)c1[c]ccc(CN)c1 + [H],4.828
C-H,N#CCNC(=O)c1cc[c]c(CN)c1 + [H],4.894
C-H,N#CCNC(=O)c1c[c]cc(CN)c1 + [H],4.897

N#CCC(=O)C=CC(O)c1ccc(N)cc1:

bond,radicals formed,bond dissociation enthalpy (eV)
C-H,N#CCC(=O)C=C[C](O)c1ccc(N)cc1 + [H],2.657
C-O,N#CCC(=O)C=C[CH]c1ccc(N)cc1 + [OH],3.106
C-C,N#CCC(=O)C=C[CH]O + Nc1cc[c]cc1,3.153
C-C,[CH2]C#N + Nc1ccc(C(O)C=C[C]=O)cc1,3.240
C-C,[CH]=CC(=O)CC#N + Nc1ccc([CH]O)cc1,3.812
C-H,N#C[CH]C(=O)C=CC(O)c1ccc(N)cc1 + [H],3.908
N-H,N#CCC(=O)C=CC(O)c1ccc([NH])cc1 + [H],3.974
C-C,N#CC[C]=O + [CH]=CC(O)c1ccc(N)cc1,4.358
C-N,N#CCC(=O)C=CC(O)c1cc[c]cc1 + [NH2],4.551
O-H,N#CCC(=O)C=CC([O])c1ccc(N)cc1 + [H],4.612
C-H,N#CCC(=O)[C]=CC(O)c1ccc(N)cc1 + [H],4.694
C-H,N#CCC(=O)C=[C]C(O)c1ccc(N)cc1 + [H],4.698
C-H,N#CCC(=O)C=CC(O)c1[c]cc(N)cc1 + [H],4.887
C-H,N#CCC(=O)C=CC(O)c1c[c]c(N)cc1 + [H],4.923
C-C,[C]#N + [CH2]C(=O)C=CC(O)c1ccc(N)cc1,4.943